## Reaction thermochemistry (calculated, isolated molecules, 298.15 K, from a machine-learned potential, ±0.9 kcal/mol)

reaction	type	ΔH (kcal/mol)
C#CC(CN)NC(=O)c1ccccc1 + chlorine, ClCl → C#CC(Cl)(CN)NC(=O)c1ccccc1 + hydrogen chloride, Cl	chlorination of a saturated carbon	-27.6
C#CC(Cl)NC(=O)c1ccccc1 + methane, C → C#CC(Cl)NC=O + toluene, Cc1ccccc1	exchange of groups with methane	9.3
C#CC(F)NC(=O)c1ccccc1 + nitric acid, O[N+](=O)[O-] → C#CC(F)NC(=O)c1ccccc1[N+](=O)[O-] + water, O	nitration of the aromatic ring with nitric acid	-24.3
C#CC(NC(=O)c1ccccc1)C(=O)OC + chlorine, ClCl → C#CC(NC(=O)c1ccc(Cl)cc1)C(=O)OC + hydrogen chloride, Cl	chlorination of the aromatic ring	-29.2